# (AgI)6 clusters (±0.05 eV), calculated

isomer: A, B, C, D, E
shape: round, round, compact, compact, compact
neighbours per atom: 3.0, 2.7, 2.5, 2.3, 2.7
relative energy (eV): 0.0, 0.4, 0.4, 0.5, 0.7

Isomer A (Å):
atom,x,y,z
Ag,1.007,0.279,-1.721
I,-1.841,2.482,1.513
Ag,0.724,1.984,0.875
I,-2.466,-2.005,1.275
Ag,-1.785,0.576,-0.384
I,2.240,-2.541,-1.005
I,1.741,0.344,3.357
Ag,-0.624,-0.302,2.251
I,2.866,1.957,-0.749
Ag,-0.309,-2.039,-0.325
I,-1.334,-0.409,-2.844
Ag,2.182,-0.638,0.894

Neighbours:
Ag: 6 with 3 I
I: 6 with 3 Ag

Isomer B (Å):
Ag (0.75, 1.30, 5.55); I (1.51, 3.23, 0.28); Ag (3.00, 1.62, 1.94); I (1.03, -1.32, 6.00); Ag (2.81, -0.31, 4.12); I (2.06, -1.22, 1.49); I (4.58, 1.72, 4.11); Ag (0.21, 0.95, 1.19); I (-2.13, 0.65, 2.51); Ag (0.74, 3.35, 2.85); I (0.23, 3.87, 5.37); Ag (-0.07, -0.73, 3.54)

Neighbours:
Ag: 4 with 3 I, 2 with 2 I
I: 3 with 2 Ag, 2 with 3 Ag, 1 with 4 Ag

Isomer C (Å):
12
Ag6I6
I      -3.804      1.709      1.809
I       0.915     -0.469      2.485
I       2.078     -2.251     -2.430
Ag      3.016     -0.100     -1.267
I      -0.858      2.061     -1.776
Ag     -0.501     -1.483      0.467
I      -2.328     -2.106     -1.352
Ag     -1.407      0.775      2.258
I       3.571      2.091      0.047
Ag      0.119     -0.433     -2.203
Ag      0.921      1.324      0.194
Ag     -2.747      0.426     -0.334

Neighbours:
Ag: 3 with 2 I, 3 with 3 I
I: 3 with 2 Ag, 3 with 3 Ag